# Computed deprotonation enthalpy by substituent (gas phase, 298.15 K, ±0.5 kcal/mol)

substituent,molecule,product,deprotonation enthalpy (kcal/mol)
nitro,O=[N+]([O-])C1CCN(C2CC2)CC1,O=[N+]([O-])[C-]1CCN(C2CC2)CC1,355.5
formyl,O=CC1CCN(C2CC2)CC1,O=C[C-]1CCN(C2CC2)CC1,361.6
acetyl,CC(=O)C1CCN(C2CC2)CC1,CC(=O)[C-]1CCN(C2CC2)CC1,366.1
carboxy,O=C(O)C1CCN(C2CC2)CC1,O=C(O)[C-]1CCN(C2CC2)CC1,366.7
methylsulfonyl,CS(=O)(=O)C1CCN(C2CC2)CC1,CS(=O)(=O)[C-]1CCN(C2CC2)CC1,367.3
methoxycarbonyl,COC(=O)C1CCN(C2CC2)CC1,COC(=O)[C-]1CCN(C2CC2)CC1,369.7
cyano,N#CC1CCN(C2CC2)CC1,N#C[C-]1CCN(C2CC2)CC1,373.2
carbamoyl,NC(=O)C1CCN(C2CC2)CC1,NC(=O)[C-]1CCN(C2CC2)CC1,379.6